Heats of reaction (computed, isolated molecules, 298.15 K, machine-learned potential, ±0.03 eV)

| reaction | ΔH (eV) | Gibbs energy of reaction (eV) |
| --- | --- | --- |
| Cc1ccc(O)nn1 + O[N+](=O)[O-] (nitric acid) → Cc1nnc(O)cc1[N+](=O)[O-] + O (water) | -1.042 | -0.961 |
| Cc1ccc(O)nn1 + ClCl (chlorine) → Oc1ccc(CCl)nn1 + Cl (hydrogen chloride) | -1.144 | -1.109 |
| Cc1ccc(O)nn1 + O[N+](=O)[O-] (nitric acid) → Cc1cc([N+](=O)[O-])c(O)nn1 + O (water) | -1.011 | -0.948 |
| Cc1ccc(O)nn1 + ClCl (chlorine) → Cc1nnc(O)cc1Cl + Cl (hydrogen chloride) | -1.252 | -1.210 |
| C=CCSCC#N + C (methane) → C=CC (propene) + CSCC#N | 0.204 | 0.099 |
| C=CCSCC#N + C=CC=C (1,3-butadiene) → N#CCSCC1CC=CCC1 | -1.675 | -1.029 |
| C=CCSCC#N + Br (hydrogen bromide) → CC(Br)CSCC#N | -0.738 | -0.274 |
| C=CCSCC#N + Cl (hydrogen chloride) → CC(Cl)CSCC#N | -0.663 | -0.190 |
| CSCC(=O)CN(C)C + C (methane) → CCN(C)C + CSCC=O | 0.409 | 0.307 |
| CSCC(=O)CN(C)C + ClCl (chlorine) → CSCC(=O)C(Cl)N(C)C + Cl (hydrogen chloride) | -1.415 | -1.388 |
| CSCC(=O)CN(C)C + C#N (hydrogen cyanide) → CSCC(O)(C#N)CN(C)C | -0.481 | 0.028 |
| CSCC(=O)CN(C)C + CN (methylamine) → CN=C(CSC)CN(C)C + O (water) | -0.022 | 0.026 |
| CCOc1nnc(O)s1 + ClCl (chlorine) → Oc1nnc(OCCCl)s1 + Cl (hydrogen chloride) | -1.137 | -1.106 |
| CCOc1nnc(O)s1 + C (methane) → CC (ethane) + COc1nnc(O)s1 | 0.261 | 0.231 |
| CCOc1nnc(O)s1 + ClCl (chlorine) → CC(Cl)Oc1nnc(O)s1 + Cl (hydrogen chloride) | -1.302 | -1.262 |
| NC(=O)C[SiH2]Br + ClCl (chlorine) → NC(=O)C(Cl)[SiH2]Br + Cl (hydrogen chloride) | -1.095 | -1.045 |
| NC(=O)C[SiH2]Br + C (methane) → CC(N)=O (acetamide) + C[SiH2]Br | 0.077 | -0.047 |
| NC(=O)C[SiH2]Br + O (water) → N (ammonia) + O=C(O)C[SiH2]Br | 0.083 | 0.109 |
| NC(=O)C[SiH2]Br + C (methane) → CC[SiH2]Br + NC=O (formamide) | 0.444 | 0.357 |
| COCC=NCC(=O)O + [H][H] (hydrogen) → COCCNCC(=O)O | -1.053 | -0.610 |
| COCC=NCC(=O)O + CO (methanol) → COCC=NCC(=O)OC + O (water) | -0.198 | -0.142 |
| COCC=NCC(=O)O + ClCl (chlorine) → COCC=NC(Cl)C(=O)O + Cl (hydrogen chloride) | -1.089 | -1.058 |
| COCC=NCC(=O)O → CN=CCOC + O=C=O (carbon dioxide) | -0.327 | -0.792 |
| Nc1cnccc1O + O[N+](=O)[O-] (nitric acid) → Nc1cnc([N+](=O)[O-])cc1O + O (water) | -1.316 | -1.234 |
| Nc1cnccc1O + O[N+](=O)[O-] (nitric acid) → Nc1cncc([N+](=O)[O-])c1O + O (water) | -1.411 | -1.305 |
| Nc1cnccc1O + ClCl (chlorine) → Nc1c(O)ccnc1Cl + Cl (hydrogen chloride) | -1.388 | -1.362 |
| Nc1cnccc1O + ClCl (chlorine) → Nc1cncc(Cl)c1O + Cl (hydrogen chloride) | -1.299 | -1.248 |
| CC(=O)OCC(O)CS + ClCl (chlorine) → CC(=O)OCC(O)(Cl)CS + Cl (hydrogen chloride) | -1.465 | -1.433 |
| CC(=O)OCC(O)CS + ClCl (chlorine) → CC(=O)OC(Cl)C(O)CS + Cl (hydrogen chloride) | -1.212 | -1.202 |
| CC(=O)OCC(O)CS → CC(=O)OC=CCS + O (water) | 0.553 | 0.013 |
| CC(=O)OCC(O)CS + O (water) → CC(=O)O (acetic acid) + OCC(O)CS | 0.136 | 0.055 |